# Bonds broken and formed (computed, isolated molecules, 298.15 K, bond dissociation enthalpies in kcal/mol, ±0.5 kcal/mol)

NC(=O)N1CC(N)CC1=O + Br -> NC1CC(=O)N(Br)C1 + NC=O; broken N-C in NC(=O)N1CC(N)CC1=O 104.0, Br-H in Br 87.2; formed N-Br in NC1CC(=O)N(Br)C1 54.2, C-H in NC=O 93.8; ΔH 191.2 - 148.0 = 43.2 kcal/mol